**Computed conformers of C=C[C@H]1CC[C@@](C(=O)OC)([C@H](OCC)Oc2ccncn2)NC1 (gas phase, atoms numbered as in the SMILES, hydrogens last, ±0.1 kcal/mol)**

conformer: shape | relative energy (kcal/mol)
1: C1-C2-C3-C4 -121°; C5-C6-C7-O8 8°; C6-C7-O9-C10 180°; C5-C6-C11-O12 -77°; C6-C11-O12-C13 166°; C2 on C3 equatorial; C7 on C6 equatorial; C11 on C6 axial | 0.00
2: C1-C2-C3-C4 -123°; C5-C6-C7-O8 7°; C6-C7-O9-C10 -180°; C5-C6-C11-O12 -78°; C6-C11-O12-C13 162°; C2 on C3 equatorial; C7 on C6 equatorial; C11 on C6 axial | 0.72
3: C1-C2-C3-C4 -123°; C5-C6-C7-O8 -125°; C6-C7-O9-C10 180°; C5-C6-C11-O12 178°; C6-C11-O12-C13 166°; C2 on C3 equatorial; C7 on C6 equatorial; C11 on C6 axial | 0.86
4: C1-C2-C3-C4 114°; C5-C6-C7-O8 -145°; C6-C7-O9-C10 177°; C5-C6-C11-O12 -68°; C6-C11-O12-C13 169° | 1.41
5: C1-C2-C3-C4 -2°; C5-C6-C7-O8 61°; C6-C7-O9-C10 -179°; C5-C6-C11-O12 172°; C6-C11-O12-C13 168°; C2 on C3 equatorial; C7 on C6 equatorial; C11 on C6 axial | 4.34